Electron affinities of radicals (computed, isolated molecules, 298.15 K, from a machine-learned potential, ±0.02 eV)

radical: anion | electron affinity (eV)
CC(C)CC=NC[NH]: CC(C)CC=NC[NH-] | 1.032
CC(C)CC=NC[O]: CC(C)CC=NC[O-] | 2.287
CC(C)CC=NC[S]: CC(C)CC=NC[S-] | 2.221